A distorted molecule, calculated positions (Å), relaxed positions (Å), forces (kcal/mol/Å, ±0.2) and work on the way back, half of force times distance (kcal/mol). Atoms in the order of the SMILES, hydrogens last

## OCCC(O)(O)CCl

O1: at (-1.084, -1.029, 1.817); relaxed (-1.115, -1.040, 1.808); force (9.2, 8.7, 2.2); work (-0.2)
C2: at (-0.299, -1.653, 0.822); relaxed (-0.300, -1.643, 0.797); force (28.0, 30.1, 0.0); work (0.1)
C3: at (0.650, -0.580, 0.289); relaxed (0.677, -0.604, 0.291); force (30.3, -22.4, 19.0); work (0.7)
C4: at (-0.016, 0.602, -0.370); relaxed (-0.009, 0.584, -0.382); force (14.3, -10.2, -6.9); work (0.2)
O5: at (-0.714, 1.348, 0.526); relaxed (-0.728, 1.362, 0.529); force (-19.4, 16.1, 22.3); work (0.3)
O6: at (-0.850, 0.042, -1.347); relaxed (-0.845, 0.045, -1.377); force (-16.1, 26.4, -26.3); work (0.4)
C7: at (1.053, 1.507, -0.971); relaxed (1.046, 1.493, -0.997); force (-8.6, -4.7, -21.3); work (0.3)
Cl8: at (0.285, 2.814, -1.936); relaxed (0.298, 2.808, -1.939); force (3.4, -2.9, 3.9); work (0.0)
H9: at (-1.786, -1.617, 2.011); relaxed (-1.846, -1.628, 2.003); force (-24.4, -13.9, 10.8); work (0.8)
H10: at (0.270, -2.491, 1.210); relaxed (0.249, -2.488, 1.217); force (2.9, -2.1, 5.7); work (0.0)
H11: at (-0.877, -1.978, 0.005); relaxed (-0.920, -1.994, -0.028); force (-23.0, -11.9, -20.6); work (0.9)
H12: at (1.301, -0.234, 1.126); relaxed (1.284, -0.231, 1.117); force (-10.7, -2.1, -13.0); work (0.1)
H13: at (1.299, -1.093, -0.428); relaxed (1.337, -1.086, -0.430); force (-0.2, 4.6, -0.6); work (0.0)
H14: at (-1.168, 0.719, 1.107); relaxed (-1.192, 0.746, 1.112); force (-0.7, 4.4, 0.1); work (0.1)
H15: at (-1.265, 0.804, -1.834); relaxed (-1.255, 0.793, -1.823); force (13.2, -24.5, 15.8); work (0.3)
H16: at (1.687, 1.964, -0.239); relaxed (1.646, 1.953, -0.218); force (1.2, 5.0, 11.2); work (0.1)
H17: at (1.659, 0.936, -1.664); relaxed (1.671, 0.930, -1.683); force (0.6, -0.7, -2.5); work (0.0)

Sum of the work: 4.1 kcal/mol. Energy above the relaxed shape: 4.1 kcal/mol